Conformers, computed (gas phase, atoms numbered as in the SMILES, hydrogens last, ±0.1 kcal/mol)

O=S(=O)(N[C@H]1C[C@@H]2SCN[C@@H]2CCN1)c1cccc2ncccc12:

conformer: shape | energy above the lowest (kcal/mol)
1: O1-S2-N4-C5 173°; S2-N4-C5-C6 136°; O1-S2-C15-C16 139° | 0.00
2: O1-S2-N4-C5 -56°; S2-N4-C5-C6 117°; O1-S2-C15-C16 4° | 0.73
3: O1-S2-N4-C5 -166°; S2-N4-C5-C6 87°; O1-S2-C15-C16 133° | 1.28
4: O1-S2-N4-C5 29°; S2-N4-C5-C6 152°; O1-S2-C15-C16 1° | 1.49
5: O1-S2-N4-C5 31°; S2-N4-C5-C6 91°; O1-S2-C15-C16 1° | 1.50

O=S(=O)(N[C@H]1CC[C@H](CCc2cncnn2)C1)c1nn[nH]n1:

1: O1-S2-N4-C5 47°; S2-N4-C5-C6 159°; C7-C8-C9-C10 60°; C8-C9-C10-C11 59°; C9-C10-C11-C12 79° | 0.00
2: O1-S2-N4-C5 -47°; S2-N4-C5-C6 89°; C7-C8-C9-C10 66°; C8-C9-C10-C11 -178°; C9-C10-C11-C12 -104° | 0.65
3: O1-S2-N4-C5 47°; S2-N4-C5-C6 161°; C7-C8-C9-C10 178°; C8-C9-C10-C11 177°; C9-C10-C11-C12 107° | 0.92
4: O1-S2-N4-C5 34°; S2-N4-C5-C6 75°; C7-C8-C9-C10 68°; C8-C9-C10-C11 -176°; C9-C10-C11-C12 -99° | 1.08
5: O1-S2-N4-C5 43°; S2-N4-C5-C6 87°; C7-C8-C9-C10 62°; C8-C9-C10-C11 59°; C9-C10-C11-C12 -115° | 2.05

O=S(=O)(N[C@H]1CC[C@@H](CCc2cncnn2)C1)c1nn[nH]n1:

1: O1-S2-N4-C5 -40°; S2-N4-C5-C6 158°; C7-C8-C9-C10 53°; C8-C9-C10-C11 75°; C9-C10-C11-C12 72° | 0.00
2: O1-S2-N4-C5 -175°; S2-N4-C5-C6 166°; C7-C8-C9-C10 -62°; C8-C9-C10-C11 -61°; C9-C10-C11-C12 113° | 1.64
3: O1-S2-N4-C5 -156°; S2-N4-C5-C6 176°; C7-C8-C9-C10 48°; C8-C9-C10-C11 62°; C9-C10-C11-C12 -126° | 1.98
4: O1-S2-N4-C5 -46°; S2-N4-C5-C6 92°; C7-C8-C9-C10 180°; C8-C9-C10-C11 179°; C9-C10-C11-C12 -94° | 2.25
5: O1-S2-N4-C5 180°; S2-N4-C5-C6 83°; C7-C8-C9-C10 -178°; C8-C9-C10-C11 -178°; C9-C10-C11-C12 -97° | 2.40

O=S(=O)(N[C@H]1CC[C@H](CO)[C@@H](CO)C1)c1ccccn1:

1: O1-S2-N4-C5 -49°; S2-N4-C5-C6 97°; C7-C8-C9-O10 159°; C8-C9-O10-H30 -180°; C8-C11-C12-O13 54°; N4 on C5 equatorial; C9 on C8 equatorial; C12 on C11 equatorial; hydrogen bond O13-H···O10 2.06 Å | 0.00
2: O1-S2-N4-C5 37°; S2-N4-C5-C6 77°; C7-C8-C9-O10 157°; C8-C9-O10-H30 176°; C8-C11-C12-O13 53°; N4 on C5 equatorial; C9 on C8 equatorial; C12 on C11 equatorial; hydrogen bond O13-H···O10 2.06 Å | 0.50
3: O1-S2-N4-C5 156°; S2-N4-C5-C6 143°; C7-C8-C9-O10 163°; C8-C9-O10-H30 -63°; C8-C11-C12-O13 -76°; N4 on C5 equatorial; C9 on C8 equatorial; C12 on C11 equatorial; hydrogen bond O13-H···O10 1.85 Å | 1.94
4: O1-S2-N4-C5 50°; S2-N4-C5-C6 141°; C7-C8-C9-O10 -64°; C8-C9-O10-H30 -74°; C8-C11-C12-O13 55°; N4 on C5 equatorial; C9 on C8 equatorial; C12 on C11 equatorial | 2.58
5: O1-S2-N4-C5 50°; S2-N4-C5-C6 142°; C7-C8-C9-O10 -66°; C8-C9-O10-H30 -76°; C8-C11-C12-O13 177°; N4 on C5 equatorial; C9 on C8 equatorial; C12 on C11 equatorial | 4.05

O=S(=O)(N[C@H]1CC[C@@H](CO)[C@H](CO)C1)c1ccccn1:

1: O1-S2-N4-C5 20°; S2-N4-C5-C6 144°; C7-C8-C9-O10 -162°; C8-C9-O10-H30 63°; C8-C11-C12-O13 76°; N4 on C5 axial; C9 on C8 equatorial; C12 on C11 equatorial; hydrogen bond O13-H···O10 1.86 Å | 0.00
2: O1-S2-N4-C5 51°; S2-N4-C5-C6 147°; C7-C8-C9-O10 -59°; C8-C9-O10-H30 180°; C8-C11-C12-O13 -58°; N4 on C5 axial; C9 on C8 equatorial; C12 on C11 equatorial | 0.35
3: O1-S2-N4-C5 -136°; S2-N4-C5-C6 162°; C7-C8-C9-O10 64°; C8-C9-O10-H30 64°; C8-C11-C12-O13 -56°; N4 on C5 axial; C9 on C8 equatorial; C12 on C11 equatorial | 1.24
4: O1-S2-N4-C5 -85°; S2-N4-C5-C6 66°; C7-C8-C9-O10 -163°; C8-C9-O10-H30 62°; C8-C11-C12-O13 77°; N4 on C5 axial; C9 on C8 equatorial; C12 on C11 equatorial; hydrogen bond N4-H···N20 2.22 Å; hydrogen bond O13-H···O10 1.84 Å | 1.51
5: O1-S2-N4-C5 18°; S2-N4-C5-C6 63°; C7-C8-C9-O10 61°; C8-C9-O10-H30 66°; C8-C11-C12-O13 -57°; N4 on C5 axial; C9 on C8 equatorial; C12 on C11 equatorial | 1.73

O=S(=O)(N[C@H]1CC[C@@H](CO)[C@@H](CO)C1)c1ccccn1:

1: O1-S2-N4-C5 176°; S2-N4-C5-C6 96°; C7-C8-C9-O10 -162°; C8-C9-O10-H30 -75°; C8-C11-C12-O13 76°; N4 on C5 equatorial; C9 on C8 axial; C12 on C11 equatorial; hydrogen bond O10-H···O13 1.88 Å | 0.00
2: O1-S2-N4-C5 38°; S2-N4-C5-C6 83°; C7-C8-C9-O10 -161°; C8-C9-O10-H30 -75°; C8-C11-C12-O13 73°; N4 on C5 equatorial; C9 on C8 axial; C12 on C11 equatorial; hydrogen bond O10-H···O13 1.87 Å | 0.13
3: O1-S2-N4-C5 148°; S2-N4-C5-C6 154°; C7-C8-C9-O10 48°; C8-C9-O10-H30 33°; C8-C11-C12-O13 49°; N4 on C5 axial; C9 on C8 equatorial; C12 on C11 axial; hydrogen bond N4-H···O13 1.89 Å; hydrogen bond O10-H···O13 1.92 Å | 1.11
4: O1-S2-N4-C5 8°; S2-N4-C5-C6 94°; C7-C8-C9-O10 -161°; C8-C9-O10-H30 -75°; C8-C11-C12-O13 76°; N4 on C5 equatorial; C9 on C8 axial; C12 on C11 equatorial; hydrogen bond O10-H···O13 1.87 Å | 2.19
5: O1-S2-N4-C5 9°; S2-N4-C5-C6 -66°; C7-C8-C9-O10 -161°; C8-C9-O10-H30 175°; C8-C11-C12-O13 75°; N4 on C5 equatorial; C9 on C8 axial; C12 on C11 equatorial; hydrogen bond O13-H···O10 1.86 Å | 2.90